# Computed conformers (isolated molecules, atoms numbered as in the SMILES, hydrogens last, machine-learned potential, ±0.1 kcal/mol)

## O=C(Nc1nnno1)c1[nH]cc2cnccc12

conformer,shape,ΔE (kcal/mol)
1,O1-C2-N3-C4 -180°; C2-N3-C4-N5 0°; O1-C2-C9-N10 180°; hydrogen bond N10-H···N5 1.81 Å,0.00
2,O1-C2-N3-C4 -2°; C2-N3-C4-N5 177°; O1-C2-C9-N10 -3°,0.97
3,O1-C2-N3-C4 -4°; C2-N3-C4-N5 -5°; O1-C2-C9-N10 -5°,3.05
4,O1-C2-N3-C4 -137°; C2-N3-C4-N5 177°; O1-C2-C9-N10 15°,3.38

## O=C(Nc1nnno1)c1c[nH]cn1

conformer,shape,ΔE (kcal/mol)
1,O1-C2-N3-C4 0°; C2-N3-C4-N5 180°; O1-C2-C9-C10 0°,0.00
2,O1-C2-N3-C4 0°; C2-N3-C4-N5 0°; O1-C2-C9-C10 0°,1.73
3,O1-C2-N3-C4 156°; C2-N3-C4-N5 164°; O1-C2-C9-C10 -24°,6.46